Bond lengths and angles of Cc1cnc2cc(CCO)ccc2c1CO[C@H]1CC[C@@H]2CCC[C@H]21 (calculated, gas phase, atoms numbered as in the SMILES, hydrogens last)

bond,length (Å)
C1-C2,1.504
C2:C3,1.418
C3:N4,1.311
N4:C5,1.362
C5:C6,1.417
C6:C7,1.373
C7-C8,1.503
C8-C9,1.526
C9-O10,1.414
C7:C11,1.419
C11:C12,1.369
C12:C13,1.419
C13:C14,1.422
C14-C15,1.500
C15-O16,1.414
O16-C17,1.423
C17-C18,1.555
C18-C19,1.558
C19-C20,1.520
C20-C21,1.518
C21-C22,1.556
C22-C23,1.561
C23-C24,1.519
C14:C2,1.377
C24-C17,1.515
C13:C5,1.415
C24-C20,1.520
C1-H25,1.090
C1-H26,1.090
C1-H27,1.088
C3-H28,1.085
C6-H29,1.082
C8-H30,1.090
C8-H31,1.092
C9-H32,1.095
C9-H33,1.088
O10-H34,0.961
C11-H35,1.083
C12-H36,1.080
C15-H37,1.097
C15-H38,1.093
C17-H39,1.095
C18-H40,1.090
C18-H41,1.090
C19-H42,1.088
C19-H43,1.092
C20-H44,1.096
C21-H45,1.093
C21-H46,1.089
C22-H47,1.089
C22-H48,1.089
C23-H49,1.089
C23-H50,1.089
C24-H51,1.098

angle,value (degrees)
C1-C2-C3,118.9
C1-C2-C14,123.3
C3-C2-C14,117.8
C2-C3-N4,125.5
C3-N4-C5,117.1
N4-C5-C6,117.7
N4-C5-C13,122.5
C6-C5-C13,119.8
C5-C6-C7,121.2
C6-C7-C8,121.6
C6-C7-C11,118.7
C8-C7-C11,119.7
C7-C8-C9,111.0
C8-C9-O10,112.3